Conformers, computed (isolated molecules, atoms numbered as in the SMILES, hydrogens last, ±0.1 kcal/mol):

**COc1ccc(COCC(=O)O)cc1**

conformer: shape | energy above the lowest (kcal/mol)
1: C1-O2-C3-C4 -180°; C5-C6-C7-O8 -56°; C6-C7-O8-C9 -62°; C7-O8-C9-C10 -73°; O8-C9-C10-O11 5° | 0.00
2: C1-O2-C3-C4 179°; C5-C6-C7-O8 -61°; C6-C7-O8-C9 -64°; C7-O8-C9-C10 178°; O8-C9-C10-O11 178°; hydrogen bond O12-H···O8 1.91 Å | 0.02
3: C1-O2-C3-C4 -179°; C5-C6-C7-O8 122°; C6-C7-O8-C9 -65°; C7-O8-C9-C10 175°; O8-C9-C10-O11 178°; hydrogen bond O12-H···O8 1.91 Å | 0.19
4: C1-O2-C3-C4 179°; C5-C6-C7-O8 75°; C6-C7-O8-C9 -179°; C7-O8-C9-C10 179°; O8-C9-C10-O11 -180°; hydrogen bond O12-H···O8 1.91 Å | 0.63
5: C1-O2-C3-C4 -179°; C5-C6-C7-O8 77°; C6-C7-O8-C9 -174°; C7-O8-C9-C10 77°; O8-C9-C10-O11 0° | 0.84

**COc1ccc(COCC(F)F)cc1**

1: C1-O2-C3-C4 -1°; C5-C6-C7-O8 -117°; C6-C7-O8-C9 59°; C7-O8-C9-C10 83°; O8-C9-C10-F11 170° | 0.00
2: C1-O2-C3-C4 179°; C5-C6-C7-O8 -115°; C6-C7-O8-C9 65°; C7-O8-C9-C10 177°; O8-C9-C10-F11 173° | 0.10
3: C1-O2-C3-C4 179°; C5-C6-C7-O8 66°; C6-C7-O8-C9 67°; C7-O8-C9-C10 -97°; O8-C9-C10-F11 -179° | 0.59
4: C1-O2-C3-C4 180°; C5-C6-C7-O8 -53°; C6-C7-O8-C9 178°; C7-O8-C9-C10 -172°; O8-C9-C10-F11 71° | 0.89
5: C1-O2-C3-C4 -1°; C5-C6-C7-O8 44°; C6-C7-O8-C9 -177°; C7-O8-C9-C10 174°; O8-C9-C10-F11 172° | 0.98

**COc1ccc(COCCC(=O)O)cc1**

1: C1-O2-C3-C4 0°; C5-C6-C7-O8 -35°; C6-C7-O8-C9 -67°; C7-O8-C9-C10 179°; O8-C9-C10-C11 -68° | 0.00
2: C1-O2-C3-C4 1°; C5-C6-C7-O8 123°; C6-C7-O8-C9 -67°; C7-O8-C9-C10 -174°; O8-C9-C10-C11 69° | 0.22
3: C1-O2-C3-C4 -1°; C5-C6-C7-O8 121°; C6-C7-O8-C9 -67°; C7-O8-C9-C10 180°; O8-C9-C10-C11 180° | 0.44
4: C1-O2-C3-C4 2°; C5-C6-C7-O8 -67°; C6-C7-O8-C9 -68°; C7-O8-C9-C10 175°; O8-C9-C10-C11 -66°; hydrogen bond O13-H···O8 1.80 Å | 0.63
5: C1-O2-C3-C4 -180°; C5-C6-C7-O8 -120°; C6-C7-O8-C9 67°; C7-O8-C9-C10 175°; O8-C9-C10-C11 -59° | 0.90

**COc1ccc(COCCc2ccccc2)cc1**

1: C1-O2-C3-C4 -179°; C5-C6-C7-O8 -40°; C6-C7-O8-C9 -70°; C7-O8-C9-C10 162°; O8-C9-C10-C11 -64° | 0.00
2: C1-O2-C3-C4 1°; C5-C6-C7-O8 -51°; C6-C7-O8-C9 -69°; C7-O8-C9-C10 177°; O8-C9-C10-C11 179° | 1.34
3: C1-O2-C3-C4 -1°; C5-C6-C7-O8 49°; C6-C7-O8-C9 68°; C7-O8-C9-C10 -176°; O8-C9-C10-C11 179° | 1.35
4: C1-O2-C3-C4 0°; C5-C6-C7-O8 129°; C6-C7-O8-C9 -67°; C7-O8-C9-C10 -174°; O8-C9-C10-C11 67° | 1.46
5: C1-O2-C3-C4 -180°; C5-C6-C7-O8 54°; C6-C7-O8-C9 -168°; C7-O8-C9-C10 171°; O8-C9-C10-C11 -64° | 1.52

**COc1ccc(COCN(C)C)cc1**

1: C1-O2-C3-C4 -179°; C5-C6-C7-O8 -67°; C6-C7-O8-C9 -58°; C7-O8-C9-N10 -60°; O8-C9-N10-C11 169° | 0.00
2: C1-O2-C3-C4 -179°; C5-C6-C7-O8 -47°; C6-C7-O8-C9 -71°; C7-O8-C9-N10 172°; O8-C9-N10-C11 -65° | 0.27
3: C1-O2-C3-C4 -1°; C5-C6-C7-O8 -44°; C6-C7-O8-C9 -72°; C7-O8-C9-N10 174°; O8-C9-N10-C11 -65° | 0.41
4: C1-O2-C3-C4 -1°; C5-C6-C7-O8 -50°; C6-C7-O8-C9 -71°; C7-O8-C9-N10 173°; O8-C9-N10-C11 -65° | 0.43
5: C1-O2-C3-C4 0°; C5-C6-C7-O8 26°; C6-C7-O8-C9 -179°; C7-O8-C9-N10 180°; O8-C9-N10-C11 -64° | 1.09

**COc1ccc(COCNC(C)=O)cc1**

1: C1-O2-C3-C4 1°; C5-C6-C7-O8 141°; C6-C7-O8-C9 -87°; C7-O8-C9-N10 70°; O8-C9-N10-C11 -96° | 0.00
2: C1-O2-C3-C4 1°; C5-C6-C7-O8 109°; C6-C7-O8-C9 -74°; C7-O8-C9-N10 -79°; O8-C9-N10-C11 102° | 0.58
3: C1-O2-C3-C4 -179°; C5-C6-C7-O8 -117°; C6-C7-O8-C9 -176°; C7-O8-C9-N10 -72°; O8-C9-N10-C11 101° | 2.34
4: C1-O2-C3-C4 0°; C5-C6-C7-O8 149°; C6-C7-O8-C9 -66°; C7-O8-C9-N10 179°; O8-C9-N10-C11 -83° | 3.21
5: C1-O2-C3-C4 -180°; C5-C6-C7-O8 -49°; C6-C7-O8-C9 -70°; C7-O8-C9-N10 176°; O8-C9-N10-C11 71° | 4.04